**Acidities, calculated (gas phase, 298.15 K, machine-learned potential, ±0.6 kcal/mol)**

**C#Cc1nc(C)ncc1C(=O)[Si](C)(C)CC#N**

ion formed: atom; deprotonation enthalpy (kcal/mol)
[C-]#Cc1nc(C)ncc1C(=O)[Si](C)(C)CC#N: C; 344.3
C#Cc1nc(C)ncc1C(=O)[Si](C)(C)[CH-]C#N: C; 346.4

**C#Cc1nc(CC(S)(C#N)Cc2ccnnc2O)ns1**

C#Cc1nc(CC([S-])(C#N)Cc2ccnnc2O)ns1: S; 326.2
C#Cc1nc(CC(S)(C#N)Cc2ccnnc2[O-])ns1: O; 330.1
[C-]#Cc1nc(CC(S)(C#N)Cc2ccnnc2O)ns1: C; 343.1

**C#Cc1nc(N(C)CS)n[nH]1**

C#Cc1nc(N(C)CS)n[n-]1: N; 333.3
C#Cc1nc(N(C)C[S-])n[nH]1: S; 351.1
[C-]#Cc1nc(N(C)CS)n[nH]1: C; 357.2

**C#Cc1nc(NC(C)(C)CC2CC([N+](=O)[O-])OCO2)cs1**

C#Cc1nc([N-]C(C)(C)CC2CC([N+](=O)[O-])OCO2)cs1: N; 350.4
C#Cc1nc(NC(C)(C)CC2C[C-]([N+](=O)[O-])OCO2)cs1: C; 351.3
[C-]#Cc1nc(NC(C)(C)CC2CC([N+](=O)[O-])OCO2)cs1: C; 358.9

**C#Cc1nc(O)n[nH]1**

C#Cc1nc(O)n[n-]1: N; 335.3
C#Cc1nc([O-])n[nH]1: O; 344.1
[C-]#Cc1nc(O)n[nH]1: C; 357.3

**C#Cc1nc(SC(N)S)c(NC(C)=O)cc1Cl**

C#Cc1nc(SC(N)S)c([N-]C(C)=O)cc1Cl: N; 329.3
C#Cc1nc(SC(N)[S-])c(NC(C)=O)cc1Cl: S; 329.7
C#Cc1nc(SC(N)S)c(NC([CH2-])=O)cc1Cl: C; 356.8
[C-]#Cc1nc(SC(N)S)c(NC(C)=O)cc1Cl: C; 359.2

**C#Cc1nc([N+](=O)[O-])nn1C(F)F**

[C-]#Cc1nc([N+](=O)[O-])nn1C(F)F: C; 346.3

**C#Cc1nc2c(n1CO)CCOCC2**

C#Cc1nc2c(n1C[O-])CCOCC2: O; 350.7
[C-]#Cc1nc2c(n1CO)CCOCC2: C; 357.9